Computed bond lengths and angles of CS[C@@]1(P(C)C)C[C@](O)(CCC[C@@]23CCCC[C@@H]2CCOC3)[C@H]1N (gas phase, atoms numbered as in the SMILES, hydrogens last)

| bond | length (Å) |
| --- | --- |
| C1-S2 | 1.806 |
| S2-C3 | 1.809 |
| C3-P4 | 1.861 |
| P4-C5 | 1.837 |
| P4-C6 | 1.833 |
| C3-C7 | 1.553 |
| C7-C8 | 1.550 |
| C8-O9 | 1.404 |
| C8-C10 | 1.513 |
| C10-C11 | 1.524 |
| C11-C12 | 1.534 |
| C12-C13 | 1.541 |
| C13-C14 | 1.536 |
| C14-C15 | 1.524 |
| C15-C16 | 1.523 |
| C16-C17 | 1.523 |
| C17-C18 | 1.530 |
| C18-C19 | 1.526 |
| C19-C20 | 1.532 |
| C20-O21 | 1.422 |
| O21-C22 | 1.413 |
| C8-C23 | 1.567 |
| C23-N24 | 1.451 |
| C23-C3 | 1.570 |
| C18-C13 | 1.552 |
| C22-C13 | 1.545 |

| angle | value (degrees) |
| --- | --- |
| C1-S2-C3 | 104.1 |
| S2-C3-P4 | 111.3 |
| S2-C3-C7 | 118.5 |
| S2-C3-C23 | 117.3 |
| P4-C3-C7 | 109.9 |
| P4-C3-C23 | 108.1 |
| C7-C3-C23 | 89.9 |
| C3-P4-C5 | 101.4 |
| C3-P4-C6 | 102.1 |
| C5-P4-C6 | 100.3 |
| C3-C7-C8 | 90.3 |
| C7-C8-O9 | 114.2 |
| C7-C8-C10 | 114.3 |
| C7-C8-C23 | 90.1 |